Acidities (computed, gas phase, 298.15 K, machine-learned potential, ±0.5 kcal/mol):

C=NOC(=O)COC(C)=O:

| ion formed | atom | deprotonation enthalpy (kcal/mol) |
| --- | --- | --- |
| C=NOC(=O)[CH-]OC(C)=O | C | 359.0 |
| C=NOC(=O)COC([CH2-])=O | C | 363.1 |

CC#CCC(SC)C(=O)O:

| ion formed | atom | deprotonation enthalpy (kcal/mol) |
| --- | --- | --- |
| CC#CCC(SC)C(=O)[O-] | O | 338.1 |
| CC#CC[C-](SC)C(=O)O | C | 353.3 |

O=C(NC1(S(=O)(=O)c2nncs2)CCCC1)c1ccccn1:

| ion formed | atom | deprotonation enthalpy (kcal/mol) |
| --- | --- | --- |
| O=C([N-]C1(S(=O)(=O)c2nncs2)CCCC1)c1ccccn1 | N | 338.4 |

Cc1cccc(NC(=O)CCO)c1:

| ion formed | atom | deprotonation enthalpy (kcal/mol) |
| --- | --- | --- |
| Cc1cccc([N-]C(=O)CCO)c1 | N | 341.6 |
| Cc1cccc(NC(=O)[CH-]CO)c1 | C | 360.6 |

O=C1CC(C(=O)O)CO1:

| ion formed | atom | deprotonation enthalpy (kcal/mol) |
| --- | --- | --- |
| O=C1CC(C(=O)[O-])CO1 | O | 330.7 |
| O=C1C[C-](C(=O)O)CO1 | C | 352.8 |
| O=C1[CH-]C(C(=O)O)CO1 | C | 360.6 |

CC(=O)OCC=Cc1cccc(F)c1:

| ion formed | atom | deprotonation enthalpy (kcal/mol) |
| --- | --- | --- |
| [CH2-]C(=O)OCC=Cc1cccc(F)c1 | C | 365.8 |